Proton affinities, calculated (isolated molecules, 298.15 K, ±0.6 kcal/mol)

C#Cc1cccc(NCSC)c1:

| ion formed | atom | proton affinity (kcal/mol) |
| --- | --- | --- |
| C#Cc1cccc([NH2+]CSC)c1 | N | 216.8 |
| C#Cc1cccc(NC[SH+]C)c1 | S | 206.6 |

C#Cc1cccc(NC[N+](=O)[O-])c1:

| ion formed | atom | proton affinity (kcal/mol) |
| --- | --- | --- |
| C#Cc1cccc([NH2+]C[N+](=O)[O-])c1 | N | 200.0 |